Molecules in contact, computed (isolated molecules, best geometry found, against the relaxed molecules far apart, ±0.1 kcal/mol)

pair: energy gained on contact (kcal/mol)
CC#C[SiH2]OC with chloromethane, CCl: 4.1